## Calculated tautomeric equilibria (isolated molecules, 298.15 K, from a machine-learned potential, ±0.018 eV)

tautomer A: tautomer B | ΔH (A to B) (eV) | ΔG (A to B) (eV)
COC(CN(C)C)N=O: COC(CN(C)C)=NO | -0.940 | -0.900
CC(C)CC=NCC=O: CC(C)CC=NC=CO | -0.011 | 0.025